# Conformers, computed (isolated molecules, atoms numbered as in the SMILES, hydrogens last, ±0.004 eV)

## N#C[C@H]1N[C@H]1c1ccc(N)cc1

conformer: shape, relative energy (eV)
1: N4-C5-C6-C7 -170°; C8-C9-N10-H18 -28°, 0.000
2: N4-C5-C6-C7 -43°; C8-C9-N10-H18 157°, 0.032

## Cc1ccc([C@H]2CC[C@H](C)C2=O)cc1

1: C4-C5-C6-C7 -1°, 0.000
2: C4-C5-C6-C7 -110°, 0.071